Calculated isomers (gas phase, 298.15 K)

C10H14OS (±0.5 kcal/mol):

isomer                             ΔH relative to the lowest isomer listed (kcal/mol)
C=C[C@@H](OC/C=C/C#CC)SC           76.2
CC(C)(C)CC(=O)c1cccs1              0.0
C=C[C@@H](S/C=C\C1CC1)[C@@H]1CO1   80.7
CC(C)(C)[C@@H]1O[C@H]1c1cccs1      26.4
C=C[C@@H](COC)S/C=C\C#CC           79.2
C=C[C@@H](C#CC)S/C=C/CCO           71.4
O[C@@H](Cc1cccs1)C1CCC1            23.6
C=C[C@@H](S/C=C/C(=C)C)[C@@H]1CO1  68.2
CS[C@@H](O)CCc1ccccc1              2.4
C=CC[C@@H](C=C)S/C=C\[C@H]1CO1     74.1
CS[C@@H](O)Cc1ccc(C)cc1            0.2
CC(C)C/C(O)=C/c1cccs1              9.6

C15H33N5 (±0.3 kcal/mol):

isomer                                           ΔH relative to the lowest isomer listed (kcal/mol)
CN(CN)[C@@]12CCC[C@H](NN)[C@]1(C(C)(C)C)CCCN2    0.0
CN(CN)[C@@]12CCC[C@@H](NN)[C@]1(C(C)(C)C)CCCN2   6.1
CN(CN)[C@@]12CCC[C@@H](NN)[C@@]1(C(C)(C)C)CCCN2  12.5
CN(CN)[C@@]12CCC[C@H](NN)[C@@]1(C(C)(C)C)CCCN2   10.5

C18H27NO4 (±1 kcal/mol):

isomer                                                 ΔH relative to the lowest isomer listed (kcal/mol)
CCOc1ccnc([C@@H](CC)[C@]2(OC)CC[C@H](C=O)C2)c1OC       28.2
CC(=O)N[C@@H]1CCCO[C@@H](OCc2ccccc2)C[C@@H]1CCO        0.0
C#C[C@@H]1CN[C@H](C(C)C)O[C@@]1(CC(=O)C1CCCC1)C(=O)OC  32.1

C9H15NO (±0.2 kcal/mol):

isomer                    ΔH relative to the lowest isomer listed (kcal/mol)
C=C[C@@H](N)O/C=C\C1CCC1  0.0
C=C[C@@H](N)O/C=C/C1CCC1  0.3

C16H18O (±0.3 kcal/mol):

isomer                                  ΔH relative to the lowest isomer listed (kcal/mol)
COc1ccc([C@H]2C=C[C@@H](C3CC3)C=C2)cc1  0.0
COc1ccc([C@H]2C=C[C@H](C3CC3)C=C2)cc1   0.1

C12H23N3O2S4 (±0.3 kcal/mol):

isomer                                                ΔH relative to the lowest isomer listed (kcal/mol)
O=S(=O)(N[C@@H]1CCSCS1)[C@@H]1CC[C@H]2CCNCN[C@@H]2S1  0.0
O=S(=O)(N[C@@H]1CCSCS1)[C@@H]1CC[C@H]2CCNCN[C@H]2S1   1.0
O=S(=O)(N[C@@H]1CCSCS1)[C@H]1CC[C@@H]2CCNCN[C@@H]2S1  2.2

C10H16O (±0.2 kcal/mol):

isomer                        ΔH relative to the lowest isomer listed (kcal/mol)
CO[C@H]1C=C[C@@H](C(C)C)C=C1  0.0
CO[C@H]1C=C[C@H](C(C)C)C=C1   0.1

C9H14O4 (±0.2 kcal/mol):

isomer                  ΔH relative to the lowest isomer listed (kcal/mol)
CC(=O)C/C=C/C(=O)OCCCO  0.7
CC(=O)C/C=C\C(=O)OCCCO  0.0